Proton affinities of NCc1nc(S)co1 (calculated, gas phase, 298.15 K, ±0.02 eV):

ion formed         atom  proton affinity (eV)
NCc1[nH+]c(S)co1   N     9.562
[NH3+]Cc1nc(S)co1  N     9.315
NCc1nc([SH2+])co1  S     8.015